**Computed conformers (isolated molecules, atoms numbered as in the SMILES, hydrogens last, from a machine-learned potential, ±0.1 kcal/mol)**

**C=Cc1nccc(C(C)(C)C)n1**

conformer: shape | energy above the lowest (kcal/mol)
- 1: C1-C2-C3-N4 0°; C6-C7-C8-C9 0° | 0.00
- 2: C1-C2-C3-N4 180°; C6-C7-C8-C9 0° | 0.01
- 3: C1-C2-C3-N4 180°; C6-C7-C8-C9 -180° | 0.77
- 4: C1-C2-C3-N4 0°; C6-C7-C8-C9 180° | 0.97

**COC(COC(C)=O)(OC)C1CC1**

- 1: C1-O2-C3-C4 -65°; O2-C3-C4-O5 -62°; C3-C4-O5-C6 106°; C4-O5-C6-C7 -177°; O2-C3-O9-C10 63° | 0.00
- 2: C1-O2-C3-C4 -60°; O2-C3-C4-O5 -176°; C3-C4-O5-C6 -112°; C4-O5-C6-C7 175°; O2-C3-O9-C10 64° | 1.11
- 3: C1-O2-C3-C4 -58°; O2-C3-C4-O5 78°; C3-C4-O5-C6 101°; C4-O5-C6-C7 -174°; O2-C3-O9-C10 62° | 1.27
- 4: C1-O2-C3-C4 -58°; O2-C3-C4-O5 -170°; C3-C4-O5-C6 111°; C4-O5-C6-C7 -179°; O2-C3-O9-C10 65° | 1.32
- 5: C1-O2-C3-C4 -66°; O2-C3-C4-O5 -53°; C3-C4-O5-C6 112°; C4-O5-C6-C7 -177°; O2-C3-O9-C10 67° | 2.38

**O=[N+]([O-])[C@@H]1CO[C@@H](S)C1**

- 1: O1-N2-C4-C5 106°; O6-C7-S8-H14 -64° | 0.00
- 2: O1-N2-C4-C5 61°; O6-C7-S8-H14 -58° | 0.63
- 3: O1-N2-C4-C5 102°; O6-C7-S8-H14 74° | 1.95
- 4: O1-N2-C4-C5 56°; O6-C7-S8-H14 165° | 2.64

**O=[N+]([O-])[C@@H]1CO[C@H](S)C1**

- 1: O1-N2-C4-C5 73°; O6-C7-S8-H14 -87° | 0.00
- 2: O1-N2-C4-C5 131°; O6-C7-S8-H14 60° | 0.09
- 3: O1-N2-C4-C5 85°; O6-C7-S8-H14 66° | 0.32

**CN(C)c1ncccc1Oc1ccc(NO)cc1S(C)(=O)=O**

- 1: C1-N2-C4-N5 6°; C8-C9-O10-C11 -113°; C9-O10-C11-C12 10°; C13-C14-N15-O16 -27°; C14-N15-O16-H35 125° | 0.00
- 2: C1-N2-C4-N5 -131°; C8-C9-O10-C11 -114°; C9-O10-C11-C12 12°; C13-C14-N15-O16 155°; C14-N15-O16-H35 121° | 0.24
- 3: C1-N2-C4-N5 5°; C8-C9-O10-C11 -83°; C9-O10-C11-C12 -52°; C13-C14-N15-O16 28°; C14-N15-O16-H35 -125° | 0.82
- 4: C1-N2-C4-N5 127°; C8-C9-O10-C11 81°; C9-O10-C11-C12 53°; C13-C14-N15-O16 -157°; C14-N15-O16-H35 -121° | 1.15

**CC(C)(C)/C=C/C(=O)OCC#N**

- 1: C1-C2-C5-C6 121°; C5-C6-C7-O8 0°; C6-C7-O9-C10 180°; C7-O9-C10-C11 -180° | 0.00
- 2: C1-C2-C5-C6 123°; C5-C6-C7-O8 1°; C6-C7-O9-C10 -179°; C7-O9-C10-C11 80° | 0.04
- 3: C1-C2-C5-C6 0°; C5-C6-C7-O8 -180°; C6-C7-O9-C10 -180°; C7-O9-C10-C11 180° | 0.40
- 4: C1-C2-C5-C6 121°; C5-C6-C7-O8 176°; C6-C7-O9-C10 178°; C7-O9-C10-C11 -81° | 0.64